Bond strengths, computed (gas phase, 298.15 K, some bonds left out, from a machine-learned potential, ±0.02 eV):

**NCCSc1cnns1**

bond	radicals formed	bond dissociation enthalpy (eV)
C-N	[NH2] + [CH2]CSc1cnns1	3.720
C-C	[CH2]N + [CH2]Sc1cnns1	3.353
C-S	[CH2]CN + [S]c1cnns1	2.989
C-S	NCC[S] + [c]1cnns1	3.999
N-H	[NH]CCSc1cnns1 + [H]	4.378
C-H	N[CH]CSc1cnns1 + [H]	3.849
C-H	NC[CH]Sc1cnns1 + [H]	4.152
C-H	NCCSc1[c]nns1 + [H]	5.078

**Brc1c[nH]c2ccccc12**

bond	radicals formed	bond dissociation enthalpy (eV)
C-Br	[Br] + [c]1c[nH]c2ccccc12	3.807
N-H	BrC1=C[N]c2ccccc21 + [H]	3.866
C-H	Brc1c[nH]c2[c]cccc12 + [H]	4.926
C-H	Brc1c[nH]c2c[c]ccc12 + [H]	4.904
C-H	Brc1c[nH]c2cc[c]cc12 + [H]	4.911
C-H	Brc1c[nH]c2ccc[c]c12 + [H]	4.949

**FC(F)(F)OC1(SCC2CCCSC2)CSCS1**

bond	radicals formed	bond dissociation enthalpy (eV)
C-F	[F] + F[C](F)OC1(SCC2CCCSC2)CSCS1	5.480
C-O	F[C](F)F + [O]C1(SCC2CCCSC2)CSCS1	3.970
C-O	[O]C(F)(F)F + C1CSCC(CS[C]2CSCS2)C1	3.499
C-S	FC(F)(F)O[C]1CSCS1 + [S]CC1CCCSC1	2.832
C-S	FC(F)(F)OC1([S])CSCS1 + [CH2]C1CCCSC1	3.103
C-C	[CH2]SC1(OC(F)(F)F)CSCS1 + [CH]1CCCSC1	3.524
C-H	FC(F)(F)OC1(S[CH]C2CCCSC2)CSCS1 + [H]	4.160
C-H	FC(F)(F)OC1(SC[C]2CCCSC2)CSCS1 + [H]	4.051
C-H	FC(F)(F)OC1(SCC2[CH]CCSC2)CSCS1 + [H]	4.291
C-H	FC(F)(F)OC1(SCC2C[CH]CSC2)CSCS1 + [H]	4.237
C-H	FC(F)(F)OC1(SCC2CC[CH]SC2)CSCS1 + [H]	4.103
C-H	FC(F)(F)OC1(SCC2[CH]SCCC2)CSCS1 + [H]	4.069
C-H	FC(F)(F)OC1(SCC2CCCSC2)[CH]SCS1 + [H]	3.905
C-H	FC(F)(F)OC1(SCC2CCCSC2)CS[CH]S1 + [H]	3.805